**Conformers (calculated, gas phase, atoms numbered as in the SMILES, hydrogens last, machine-learned potential, ±0.4 kJ/mol)**

O=C(O)/C=C/Cc1ccccc1

| conformer | shape | relative energy (kJ/mol) |
| --- | --- | --- |
| 1 | O1-C2-O3-H13 0°; O1-C2-C4-C5 0°; C4-C5-C6-C7 0°; C5-C6-C7-C8 -89° | 0.0 |
| 2 | O1-C2-O3-H13 0°; O1-C2-C4-C5 -180°; C4-C5-C6-C7 0°; C5-C6-C7-C8 -89° | 1.7 |
| 3 | O1-C2-O3-H13 0°; O1-C2-C4-C5 0°; C4-C5-C6-C7 -121°; C5-C6-C7-C8 65° | 2.1 |
| 4 | O1-C2-O3-H13 0°; O1-C2-C4-C5 1°; C4-C5-C6-C7 -119°; C5-C6-C7-C8 -94° | 2.5 |
| 5 | O1-C2-O3-H13 0°; O1-C2-C4-C5 -179°; C4-C5-C6-C7 -119°; C5-C6-C7-C8 -96° | 3.2 |

O=C(O)/C=C\Cc1ccccc1

| conformer | shape | relative energy (kJ/mol) |
| --- | --- | --- |
| 1 | O1-C2-O3-H13 0°; O1-C2-C4-C5 12°; C4-C5-C6-C7 -107°; C5-C6-C7-C8 83° | 0.0 |
| 2 | O1-C2-O3-H13 0°; O1-C2-C4-C5 14°; C4-C5-C6-C7 -108°; C5-C6-C7-C8 76° | 0.1 |
| 3 | O1-C2-O3-H13 -1°; O1-C2-C4-C5 171°; C4-C5-C6-C7 113°; C5-C6-C7-C8 -81° | 6.9 |

O=C(O)/C=C/S

| conformer | shape | relative energy (kJ/mol) |
| --- | --- | --- |
| 1 | O1-C2-O3-H7 0°; O1-C2-C4-C5 0°; C4-C5-S6-H10 0° | 0.0 |
| 2 | O1-C2-O3-H7 0°; O1-C2-C4-C5 0°; C4-C5-S6-H10 179° | 0.9 |
| 3 | O1-C2-O3-H7 0°; O1-C2-C4-C5 180°; C4-C5-S6-H10 -179° | 3.0 |
| 4 | O1-C2-O3-H7 180°; O1-C2-C4-C5 -1°; C4-C5-S6-H10 180° | 23.3 |
| 5 | O1-C2-O3-H7 179°; O1-C2-C4-C5 -1°; C4-C5-S6-H10 0° | 23.3 |

10
O=C(O)/C=C/S conformer 1, 0.0 kJ/mol
O -0.6409 -1.2360 -1.5597
C 0.2484 -0.5516 -1.1172
O 1.4246 -0.3837 -1.7596
C 0.2207 0.1948 0.1491
C -0.8758 0.1316 0.9135
S -1.1515 0.9142 2.4345
H 1.3598 -0.9019 -2.5714
H 1.0938 0.7707 0.4183
H -1.7129 -0.4681 0.5771
H 0.0340 1.5299 2.5153

10
O=C(O)/C=C/S conformer 2, 0.9 kJ/mol
O 0.2400 -1.5198 -1.2628
C 0.1787 -0.3150 -1.2582
O 0.2879 0.4222 -2.3837
C -0.0181 0.5376 -0.0770
C -0.1414 -0.0434 1.1219
S -0.3729 0.8508 2.5938
H 0.4145 -0.2075 -3.1042
H -0.0557 1.6074 -0.2202
H -0.0938 -1.1218 1.1896
H -0.4392 -0.2104 3.4007

10
O=C(O)/C=C/S conformer 3, 3.0 kJ/mol
O 0.1352 1.8043 1.8438
C 0.3684 0.9975 0.9781
O 1.6258 0.7497 0.5438
C -0.6573 0.1990 0.2996
C -0.3591 -0.6861 -0.6596
S -1.5737 -1.6338 -1.4710
H 2.1969 1.3313 1.0594
H -1.6699 0.3780 0.6309
H 0.6664 -0.8368 -0.9628
H -0.7328 -2.3032 -2.2623

10
O=C(O)/C=C/S conformer 4, 23.3 kJ/mol
O 1.3889 1.4519 -0.7126
C 1.2973 0.5977 0.1250
O 2.3291 0.3680 0.9719
C 0.1079 -0.2608 0.3221
C -0.9535 -0.0779 -0.4717
S -2.4122 -1.0123 -0.3455
H 2.1016 -0.3364 1.5842
H 0.1096 -1.0157 1.0986
H -0.9055 0.6900 -1.2323
H -3.0633 -0.4043 -1.3396

O=C(O)/C=C\S

| conformer | shape | relative energy (kJ/mol) |
| --- | --- | --- |
| 1 | O1-C2-O3-H7 0°; O1-C2-C4-C5 1°; C4-C5-S6-H10 0° | 0.0 |
| 2 | O1-C2-O3-H7 0°; O1-C2-C4-C5 0°; C4-C5-S6-H10 180° | 6.6 |
| 3 | O1-C2-O3-H7 0°; O1-C2-C4-C5 178°; C4-C5-S6-H10 0° | 13.8 |
| 4 | O1-C2-O3-H7 0°; O1-C2-C4-C5 -180°; C4-C5-S6-H10 180° | 14.6 |
| 5 | O1-C2-O3-H7 180°; O1-C2-C4-C5 0°; C4-C5-S6-H10 0° | 21.1 |

10
O=C(O)/C=C\S conformer 1, 0.0 kJ/mol
O 1.5089 0.6443 -0.1144
C 0.5230 0.5849 0.5920
O 0.4649 1.2268 1.7758
C -0.7110 -0.1450 0.3170
C -0.9325 -0.8846 -0.7862
S 0.0899 -1.1922 -2.1442
H 1.3121 1.6777 1.8777
H -1.4866 -0.0771 1.0639
H -1.8883 -1.3837 -0.8775
H 1.1196 -0.4509 -1.7042

10
O=C(O)/C=C\S conformer 2, 6.6 kJ/mol
O 0.4426 0.5960 1.6029
C -0.5682 0.3158 0.9997
O -1.7959 0.4243 1.5480
C -0.6118 -0.1699 -0.3761
C 0.5109 -0.3495 -1.0914
S 2.1270 -0.0477 -0.5286
H -1.6597 0.7487 2.4467
H -1.5735 -0.3855 -0.8140
H 0.4316 -0.7115 -2.1057
H 2.6970 -0.4207 -1.6814

10
O=C(O)/C=C\S conformer 3, 13.8 kJ/mol
O -0.3107 2.0391 1.1760
C -0.2646 1.0691 0.4610
O -1.0245 0.9834 -0.6608
C 0.5954 -0.0874 0.7217
C 0.7260 -1.2353 0.0320
S -0.0174 -1.8502 -1.4062
H -1.5271 1.8076 -0.6927
H 1.1953 0.0343 1.6112
H 1.4319 -1.9584 0.4223
H -0.8044 -0.8023 -1.6644

10
O=C(O)/C=C\S conformer 4, 14.6 kJ/mol
O -0.1136 1.5200 -2.0612
C 0.1246 0.9049 -1.0515
O 1.2322 1.1306 -0.3099
C -0.7335 -0.1478 -0.5024
C -0.5231 -0.8595 0.6168
S 0.8133 -0.7352 1.7278
H 1.7179 1.8338 -0.7581
H -1.6190 -0.3466 -1.0860
H -1.2570 -1.6061 0.8841
H 0.3581 -1.6941 2.5403

O=C(O)/C=C/[N+](=O)[O-]

| conformer | shape | relative energy (kJ/mol) |
| --- | --- | --- |
| 1 | O1-C2-O3-H9 0°; O1-C2-C4-C5 0°; C4-C5-N6-O7 0° | 0.0 |
| 2 | O1-C2-O3-H9 0°; O1-C2-C4-C5 180°; C4-C5-N6-O7 180° | 0.8 |
| 3 | O1-C2-O3-H9 180°; O1-C2-C4-C5 -1°; C4-C5-N6-O7 179° | 23.5 |

11
O=C(O)/C=C/[N+](=O)[O-] conformer 1, 0.0 kJ/mol
O -0.0353 -0.5799 2.1896
C -0.1927 -1.0793 1.1076
O -0.4887 -2.3747 0.9164
C -0.0894 -0.3632 -0.1872
C 0.1999 0.9312 -0.1789
N 0.3110 1.6716 -1.4288
O 0.1392 1.0773 -2.4813
O 0.5744 2.8610 -1.3157
H -0.5419 -2.7799 1.7915
H -0.2477 -0.8977 -1.1108
H 0.3711 1.5335 0.6975

11
O=C(O)/C=C/[N+](=O)[O-] conformer 2, 0.8 kJ/mol
O -1.1530 -2.4397 -0.3953
C -0.5530 -1.4239 -0.6250
O -0.0215 -1.1272 -1.8249
C -0.3211 -0.3714 0.3884
C 0.3498 0.7403 0.1125
N 0.5591 1.7478 1.1474
O 1.1899 2.7367 0.7980
O 0.1075 1.5481 2.2632
H -0.2221 -1.8719 -2.4053
H -0.7219 -0.5507 1.3739
H 0.7864 1.0118 -0.8331

11
O=C(O)/C=C/[N+](=O)[O-] conformer 3, 23.5 kJ/mol
O -0.5772 2.0567 1.0795
C -0.8163 0.8880 1.1717
O -1.6531 0.4242 2.1201
C -0.2301 -0.1478 0.2718
C 0.5909 0.2362 -0.6967
N 1.1788 -0.7493 -1.5955
O 1.9133 -0.3006 -2.4638
O 0.9079 -1.9293 -1.4307
H -1.7419 -0.5307 2.0588
H -0.4589 -1.1980 0.3907
H 0.8866 1.2506 -0.9060

O=C(O)/C=C\[N+](=O)[O-]

| conformer | shape | relative energy (kJ/mol) |
| --- | --- | --- |
| 1 | O1-C2-O3-H9 -4°; O1-C2-C4-C5 98°; C4-C5-N6-O7 -4° | 0.0 |
| 2 | O1-C2-O3-H9 -2°; O1-C2-C4-C5 43°; C4-C5-N6-O7 -137° | 4.7 |
| 3 | O1-C2-O3-H9 180°; O1-C2-C4-C5 -179°; C4-C5-N6-O7 179°; hydrogen bond O3-H···O8 1.67 Å | 5.5 |

11
O=C(O)/C=C\[N+](=O)[O-] conformer 1, 0.0 kJ/mol
O -1.9355 1.1741 -0.1123
C -1.3104 0.2137 0.2385
O -1.4006 -0.3590 1.4445
C -0.4247 -0.5629 -0.6814
C 0.8911 -0.4498 -0.7943
N 1.6639 0.4509 0.0471
O 1.0656 1.1700 0.8323
O 2.8768 0.4136 -0.1050
H -2.0006 0.1891 1.9680
H -0.9324 -1.2489 -1.3456
H 1.5067 -0.9908 -1.4918

11
O=C(O)/C=C\[N+](=O)[O-] conformer 2, 4.7 kJ/mol
O 0.4332 0.5590 -1.7279
C 0.4172 1.0264 -0.6242
O 1.1792 2.0606 -0.2302
C -0.4862 0.5955 0.4770
C -0.7723 -0.6650 0.7721
N -0.1607 -1.7988 0.0841
O -0.9283 -2.7035 -0.2103
O 1.0405 -1.7786 -0.1166
H 1.7289 2.3022 -0.9870
H -0.9608 1.3779 1.0511
H -1.4907 -0.9756 1.5119

11
O=C(O)/C=C\[N+](=O)[O-] conformer 3, 5.5 kJ/mol
O -2.2949 1.4773 0.6731
C -1.5377 0.6723 0.1978
O -1.9347 -0.2555 -0.6564
C -0.0934 0.7597 0.6155
C 1.0429 0.1151 0.3410
N 1.2574 -1.0127 -0.5535
O 2.4066 -1.4033 -0.6323
O 0.3182 -1.5143 -1.1726
H -1.1751 -0.8053 -0.9260
H 0.0307 1.5702 1.3214
H 1.9798 0.3966 0.7922